Calculated tautomeric equilibria (gas phase, 298.15 K, ±0.03 eV)

tautomer A: tautomer B | ΔH (A to B) (eV) | ΔG (A to B) (eV) | B at equilibrium (%)
NC(=O)CNC(=O)NCCc1ccccc1: NC(=O)CN=C(O)NCCc1ccccc1 | 0.647 | 0.640 | <1
NC(=O)CNC(=O)NCCc1ccccc1: N=C(O)CNC(=O)NCCc1ccccc1 | 0.628 | 0.615 | <1
NC(=O)CNC(=O)NCCc1ccccc1: N=C(O)CNC(O)=NCCc1ccccc1 | 1.331 | 1.323 | <1
NC(=O)CNC(=O)NCCc1ccccc1: NC(=O)CNC(O)=NCCc1ccccc1 | 0.856 | 0.794 | <1